Calculated vibrations (isolated molecules, harmonic)

C/N=N\CC(=O)OC, C4H8N2O2

Harmonic vibrations (cm^-1): 26, 106, 141, 153, 163, 203, 280, 351, 439, 482, 573, 650, 740, 892, 901, 956, 1034, 1046, 1052, 1149, 1186, 1215, 1227, 1244, 1358, 1396, 1474, 1479, 1495, 1497, 1508, 1518, 1617, 1799, 3037, 3064, 3071, 3127, 3150, 3155, 3167, 3188
Zero-point energy: 336.8 kJ/mol
Entropy at 298.15 K (vibrations below 60 cm^-1 counted as 60): 387.8 J/(mol K)
Rotational constants (GHz): 5.383, 1.130, 1.042

c1ccc(O[C@@H]2C[C@@H]3CC[C@@H]4NCC[C@]34C2)cc1, C16H21NO

Harmonic vibrations (cm^-1): 25, 55, 62, 118, 130, 197, 214, 229, 256, 275, 295, 376, 394, 421, 455, 486, 509, 518, 528, 570, 608, 616, 623, 646, 705, 726, 765, 777, 807, 817, 834, 856, 857, 871, 883, 900, 929, 941, 961, 969, 978, 984, 996, 1006, 1012, 1024, 1042, 1052, 1068, 1074, 1094, 1103, 1113, 1125, 1154, 1159, 1170, 1178, 1193, 1215, 1224, 1244, 1250, 1266, 1276, 1280, 1284, 1304, 1314, 1320, 1329, 1332, 1347, 1356, 1360, 1362, 1384, 1390, 1425, 1457, 1484, 1490, 1490, 1495, 1502, 1508, 1522, 1531, 1634, 1651, 2963, 3029, 3046, 3048, 3048, 3055, 3056, 3068, 3082, 3098, 3100, 3104, 3115, 3118, 3121, 3182, 3189, 3203, 3211, 3218, 3492
Zero-point energy: 905.0 kJ/mol
Entropy at 298.15 K (vibrations below 60 cm^-1 counted as 60): 497.5 J/(mol K)
Rotational constants (GHz): 1.051, 0.221, 0.210

c1ccc(O[C@@H]2C[C@@H]3CC[C@H]4NCC[C@@]34C2)cc1, C16H21NO

Harmonic vibrations (cm^-1): 29, 50, 54, 103, 146, 172, 210, 227, 264, 274, 308, 340, 384, 419, 431, 436, 475, 516, 533, 580, 600, 612, 623, 631, 703, 714, 736, 764, 802, 827, 833, 858, 874, 897, 899, 911, 927, 942, 951, 966, 977, 995, 996, 1014, 1023, 1032, 1044, 1062, 1066, 1087, 1094, 1104, 1117, 1129, 1165, 1170, 1171, 1192, 1194, 1218, 1221, 1237, 1250, 1267, 1278, 1280, 1293, 1307, 1326, 1330, 1331, 1338, 1346, 1357, 1364, 1368, 1373, 1382, 1405, 1450, 1490, 1490, 1491, 1492, 1502, 1511, 1532, 1535, 1635, 1651, 2974, 3013, 3026, 3034, 3037, 3040, 3043, 3044, 3053, 3079, 3084, 3097, 3098, 3104, 3111, 3182, 3189, 3204, 3211, 3218, 3558
Zero-point energy: 903.8 kJ/mol
Entropy at 298.15 K (vibrations below 60 cm^-1 counted as 60): 501.4 J/(mol K)
Rotational constants (GHz): 1.112, 0.209, 0.192

c1ccc(O[C@@H]2C[C@@H]3CC[C@H]4NCC[C@]34C2)cc1, C16H21NO

Harmonic vibrations (cm^-1): 30, 58, 62, 126, 170, 177, 193, 221, 255, 283, 310, 365, 421, 430, 465, 494, 509, 524, 556, 571, 596, 606, 622, 629, 664, 704, 764, 767, 805, 808, 834, 850, 875, 885, 898, 900, 909, 924, 943, 972, 978, 990, 996, 998, 1013, 1017, 1035, 1049, 1065, 1074, 1098, 1104, 1128, 1149, 1160, 1170, 1183, 1191, 1200, 1203, 1221, 1238, 1252, 1253, 1277, 1284, 1291, 1299, 1308, 1314, 1328, 1337, 1344, 1359, 1362, 1380, 1388, 1430, 1490, 1491, 1497, 1500, 1503, 1506, 1517, 1526, 1532, 1537, 1635, 1652, 2934, 2962, 3032, 3044, 3047, 3051, 3056, 3065, 3069, 3100, 3109, 3110, 3119, 3121, 3125, 3183, 3189, 3203, 3211, 3219, 3483
Zero-point energy: 905.9 kJ/mol
Entropy at 298.15 K (vibrations below 60 cm^-1 counted as 60): 496.0 J/(mol K)
Rotational constants (GHz): 0.964, 0.233, 0.216